Isomers (computed, gas phase, 298.15 K)

C8H11NO2 (±0.9 kJ/mol)

isomer	enthalpy above the lowest of these (kJ/mol)
CC(=O)N[C@@H]1C=C([C@H]2CO2)C1	0
CC(=O)N[C@@H]1C=C([C@@H]2CO2)C1	4

C6H12O2S (±1.7 kJ/mol)

isomer	enthalpy above the lowest of these (kJ/mol)
CCCC(=O)C[S@@](C)=O	0
CS/C=C\OCCCO	50
CC/C=C/CS(C)(=O)=O	0

C13H20N2OS (±3 kJ/mol)

isomer	enthalpy above the lowest of these (kJ/mol)
C1CCCC(CO[C@@H]2CCc3nnsc32)CC1	146
CN(C)C[C@@H](Cc1ccccc1)C(=O)NCS	0
C/C(=C/[C@]1(C(N)=O)[C@@H]2CCCN[C@@H]21)[C@H]1CCS1	129
CN[C@@H]1CCCC[C@@]1(C=O)CNc1cccs1	92
CCOCC[C@@](S)(Nc1ccccc1)N1CC1	194

C6H8O4 (±1.9 kJ/mol)

isomer	enthalpy above the lowest of these (kJ/mol)
CC(=O)[C@@H](CC=O)C(=O)O	27
O=C[C@@H](CC(=O)O)[C@@H]1CO1	150
CC(=O)C[C@@H](C=O)C(=O)O	28
C=C[C@@H](CC(=O)O)C(=O)O	0
C=CCC(C(=O)O)C(=O)O	12

C14H18O2 (±1.1 kJ/mol)

isomer	enthalpy above the lowest of these (kJ/mol)
O=C(O)[C@@H]1CCC[C@H](Cc2ccccc2)C1	0
O=C(O)[C@@H]1CCC[C@@H](Cc2ccccc2)C1	2

C8H15NO2 (±0.9 kJ/mol)

isomer	enthalpy above the lowest of these (kJ/mol)
CC[C@@H]1C[C@H](N(C)C)C(=O)O1	0
CC[C@@H]1C[C@@H](N(C)C)C(=O)O1	3